Proton affinities, computed (isolated molecules, 298.15 K, from a machine-learned potential, ±0.5 kcal/mol):

**COC1CCCC1NC(C)=O**

| ion formed | atom | proton affinity (kcal/mol) |
| --- | --- | --- |
| COC1CCCC1NC(C)=[OH+] | O | 227.0 |

**COC(O)(C#N)COC(C)=O**

| ion formed | atom | proton affinity (kcal/mol) |
| --- | --- | --- |
| COC(O)(C#N)COC(C)=[OH+] | O | 196.9 |
| COC(O)(C#[NH+])COC(C)=O | N | 190.1 |
| COC(O)(C#N)C[OH+]C(C)=O | O | 178.0 |

**NC(=O)c1cc2ccc(C3CC3)cc2o1**

| ion formed | atom | proton affinity (kcal/mol) |
| --- | --- | --- |
| NC(=[OH+])c1cc2ccc(C3CC3)cc2o1 | O | 215.8 |

**C#CCOC(=O)c1nc(N(C)C)c[nH]1**

| ion formed | atom | proton affinity (kcal/mol) |
| --- | --- | --- |
| C#CCOC(=O)c1[nH]cc(N(C)C)[nH+]1 | N | 229.7 |
| C#CCOC(=O)c1nc([NH+](C)C)c[nH]1 | N | 224.0 |
| C#CCOC(=[OH+])c1nc(N(C)C)c[nH]1 | O | 213.5 |
| C#CC[OH+]C(=O)c1nc(N(C)C)c[nH]1 | O | 195.7 |

**C=Cc1cc(S)cc(S(C)(=O)=O)c1**

| ion formed | atom | proton affinity (kcal/mol) |
| --- | --- | --- |
| C=Cc1cc(S)cc(S(C)(=O)=[OH+])c1 | O | 197.8 |
| C=Cc1cc([SH2+])cc(S(C)(=O)=O)c1 | S | 183.6 |

**CP(C)c1cccc(Cl)c1**

| ion formed | atom | proton affinity (kcal/mol) |
| --- | --- | --- |
| C[PH+](C)c1cccc(Cl)c1 | P | 227.1 |